# Enthalpies of homolysis, computed (gas phase, 298.15 K, ±0.02 eV)

## CCCC=CC(=O)CS

| bond | radicals formed | enthalpy of homolysis (eV) |
| --- | --- | --- |
| C-S | [CH2]C(=O)C=CCCC + sulfanyl radical, [SH] | 2.951 |
| C-C | ethyl radical, [CH2]C + [CH2]C=CC(=O)CS | 3.108 |
| C-C | CCCC=C[C]=O + [CH2]S | 3.302 |
| C-H | CCCC=CC(=O)[CH]S + hydrogen atom, [H] | 3.496 |
| C-H | CC[CH]C=CC(=O)CS + hydrogen atom, [H] | 3.561 |
| S-H | CCCC=CC(=O)C[S] + hydrogen atom, [H] | 3.794 |
| C-C | methyl radical, [CH3] + [CH2]CC=CC(=O)CS | 3.917 |
| C-C | [CH]=CCCC + O=[C]CS | 4.215 |
| C-H | C[CH]CC=CC(=O)CS + hydrogen atom, [H] | 4.295 |
| C-H | [CH2]CCC=CC(=O)CS + hydrogen atom, [H] | 4.400 |
| C-C | [CH2]CC + [CH]=CC(=O)CS | 4.408 |
| C-H | CCC[C]=CC(=O)CS + hydrogen atom, [H] | 4.654 |
| C-H | CCCC=[C]C(=O)CS + hydrogen atom, [H] | 4.741 |

## COCC=CC(=O)CF

| bond | radicals formed | enthalpy of homolysis (eV) |
| --- | --- | --- |
| C-O | methoxy radical, C[O] + [CH2]C=CC(=O)CF | 2.910 |
| C-H | CO[CH]C=CC(=O)CF + hydrogen atom, [H] | 3.276 |
| C-C | COCC=C[C]=O + [CH2]F | 3.578 |
| C-O | methyl radical, [CH3] + [O]CC=CC(=O)CF | 3.663 |
| C-H | COCC=CC(=O)[CH]F + hydrogen atom, [H] | 3.917 |
| C-H | [CH2]OCC=CC(=O)CF + hydrogen atom, [H] | 4.198 |
| C-C | [CH]=CCOC + O=[C]CF | 4.265 |
| C-C | [CH2]OC + [CH]=CC(=O)CF | 4.306 |
| C-F | [CH2]C(=O)C=CCOC + fluorine atom, [F] | 4.489 |
| C-H | COCC=[C]C(=O)CF + hydrogen atom, [H] | 4.736 |
| C-H | COC[C]=CC(=O)CF + hydrogen atom, [H] | 4.780 |

## COCC=CC(=O)CO

| bond | radicals formed | enthalpy of homolysis (eV) |
| --- | --- | --- |
| C-O | methoxy radical, C[O] + [CH2]C=CC(=O)CO | 2.960 |
| C-H | CO[CH]C=CC(=O)CO + hydrogen atom, [H] | 3.309 |
| C-H | COCC=CC(=O)[CH]O + hydrogen atom, [H] | 3.468 |
| C-C | COCC=C[C]=O + [CH2]O | 3.586 |
| C-O | methyl radical, [CH3] + [O]CC=CC(=O)CO | 3.670 |
| C-O | [CH2]C(=O)C=CCOC + hydroxyl radical, [OH] | 3.914 |
| C-H | [CH2]OCC=CC(=O)CO + hydrogen atom, [H] | 4.237 |
| C-C | [CH2]OC + [CH]=CC(=O)CO | 4.278 |
| C-C | [CH]=CCOC + O=[C]CO | 4.359 |
| O-H | COCC=CC(=O)C[O] + hydrogen atom, [H] | 4.772 |
| C-H | COC[C]=CC(=O)CO + hydrogen atom, [H] | 4.788 |
| C-H | COCC=[C]C(=O)CO + hydrogen atom, [H] | 4.800 |

## COCC=CC(=O)CS

| bond | radicals formed | enthalpy of homolysis (eV) |
| --- | --- | --- |
| C-S | [CH2]C(=O)C=CCOC + sulfanyl radical, [SH] | 2.952 |
| C-O | methoxy radical, C[O] + [CH2]C=CC(=O)CS | 2.959 |
| C-H | CO[CH]C=CC(=O)CS + hydrogen atom, [H] | 3.311 |
| C-C | COCC=C[C]=O + [CH2]S | 3.330 |
| C-H | COCC=CC(=O)[CH]S + hydrogen atom, [H] | 3.499 |
| C-O | methyl radical, [CH3] + [O]CC=CC(=O)CS | 3.668 |
| S-H | COCC=CC(=O)C[S] + hydrogen atom, [H] | 3.803 |
| C-H | [CH2]OCC=CC(=O)CS + hydrogen atom, [H] | 4.201 |
| C-C | [CH]=CCOC + O=[C]CS | 4.238 |
| C-C | [CH2]OC + [CH]=CC(=O)CS | 4.268 |
| C-H | COC[C]=CC(=O)CS + hydrogen atom, [H] | 4.782 |
| C-H | COCC=[C]C(=O)CS + hydrogen atom, [H] | 4.876 |